## Effects of one substituent, calculated (gas phase, 298.15 K, ±0.5 kcal/mol)

### Bond dissociation enthalpy

substituent: molecule; product; bond dissociation enthalpy (kcal/mol)
2-furyl: CP(C)[SiH2]Cc1ccco1; CP(C)[SiH2][CH]c1ccco1 + [H]; 83.4
trifluoromethoxy: CP(C)[SiH2]COC(F)(F)F; CP(C)[SiH2][CH]OC(F)(F)F + [H]; 94.2
bromo: CP(C)[SiH2]CBr; CP(C)[SiH2][CH]Br + [H]; 94.9
methyl: CC[SiH2]P(C)C; C[CH][SiH2]P(C)C + [H]; 96.1
benzyl: CP(C)[SiH2]CCc1ccccc1; CP(C)[SiH2][CH]Cc1ccccc1 + [H]; 96.4
H: C[SiH2]P(C)C; [CH2][SiH2]P(C)C + [H]; 100.7

substituent: molecule; product; bond dissociation enthalpy (kcal/mol)
isopropyl: CC(C)c1ncc(S)cn1; CC(C)c1n[c]c(S)cn1 + [H]; 105.6
vinyl: C=Cc1ncc(S)cn1; C=Cc1n[c]c(S)cn1 + [H]; 105.7
methyl: Cc1ncc(S)cn1; Cc1n[c]c(S)cn1 + [H]; 105.7
aminomethyl: NCc1ncc(S)cn1; NCc1n[c]c(S)cn1 + [H]; 105.9
acetyl: CC(=O)c1ncc(S)cn1; CC(=O)c1n[c]c(S)cn1 + [H]; 105.9
dimethylamino: CN(C)c1ncc(S)cn1; CN(C)c1n[c]c(S)cn1 + [H]; 106.5
hydroxymethyl: OCc1ncc(S)cn1; OCc1n[c]c(S)cn1 + [H]; 106.5
carboxy: O=C(O)c1ncc(S)cn1; O=C(O)c1n[c]c(S)cn1 + [H]; 107.0
methoxy: COc1ncc(S)cn1; COc1n[c]c(S)cn1 + [H]; 107.1
methylsulfonyl: CS(=O)(=O)c1ncc(S)cn1; CS(=O)(=O)c1n[c]c(S)cn1 + [H]; 107.5
acetamido: CC(=O)Nc1ncc(S)cn1; CC(=O)Nc1n[c]c(S)cn1 + [H]; 107.5
hydroxy: Oc1ncc(S)cn1; Oc1n[c]c(S)cn1 + [H]; 107.7

### Hydration of the carbonyl group with O

substituent: molecule; product; reaction enthalpy (kcal/mol)
dimethylamino: CN(C)C(=O)CCC=O; CN(C)C(=O)CCC(O)O; -9.4
amino: NC(=O)CCC=O; NC(=O)CCC(O)O; -9.1
methylsulfonyl: CS(=O)(=O)C(=O)CCC=O; CS(=O)(=O)C(=O)CCC(O)O; -8.9
nitro: O=CCCC(=O)[N+](=O)[O-]; O=C(CCC(O)O)[N+](=O)[O-]; -8.5
H: O=CCCC=O; O=CCCC(O)O; -8.3
acetamido: CC(=O)NC(=O)CCC=O; CC(=O)NC(=O)CCC(O)O; -8.3
mercapto: O=CCCC(=O)S; O=C(S)CCC(O)O; -8.2
fluoro: O=CCCC(=O)F; O=C(F)CCC(O)O; -7.9
hydroxy: O=CCCC(=O)O; O=C(O)CCC(O)O; -7.7
chloro: O=CCCC(=O)Cl; O=C(Cl)CCC(O)O; -7.6
phenoxy: O=CCCC(=O)Oc1ccccc1; O=C(CCC(O)O)Oc1ccccc1; -7.6
trifluoromethoxy: O=CCCC(=O)OC(F)(F)F; O=C(CCC(O)O)OC(F)(F)F; -7.5